Vibrations, calculated (gas phase, harmonic)

**C=C[C@@H](OC/C=C/c1ccc(Cl)cc1)[C@@H]1CO1, C14H15ClO2**

Frequencies (harmonic, cm-1): 18, 23, 27, 57, 72, 88, 114, 132, 171, 192, 222, 265, 285, 297, 336, 352, 406, 414, 416, 455, 492, 541, 584, 593, 642, 671, 695, 722, 817, 832, 838, 841, 869, 875, 928, 952, 963, 982, 986, 997, 1007, 1014, 1018, 1033, 1037, 1088, 1106, 1119, 1123, 1132, 1162, 1172, 1193, 1199, 1231, 1271, 1280, 1304, 1319, 1322, 1327, 1331, 1356, 1387, 1405, 1437, 1442, 1447, 1511, 1528, 1531, 1614, 1644, 1696, 1704, 2992, 3051, 3104, 3119, 3126, 3136, 3152, 3159, 3165, 3180, 3194, 3213, 3214, 3226, 3256
Zero-point energy: 675.5 kJ/mol
Entropy at 298.15 K (vibrations below 60 cm^-1 counted as 60): 551.7 J/(mol K)
Rotational constants (GHz): 1.032, 0.138, 0.132

**C=C[C@@H](OC/C=C/c1ccc(Cl)cc1)[C@H]1CO1, C14H15ClO2**

Frequencies (harmonic, cm-1): 20, 26, 29, 59, 88, 92, 95, 149, 174, 192, 200, 266, 302, 322, 326, 348, 377, 412, 414, 458, 493, 517, 552, 608, 642, 646, 694, 722, 820, 837, 841, 853, 867, 871, 934, 955, 964, 969, 982, 986, 999, 1014, 1023, 1033, 1090, 1098, 1116, 1122, 1127, 1150, 1155, 1169, 1186, 1198, 1232, 1276, 1280, 1298, 1307, 1321, 1326, 1330, 1362, 1369, 1405, 1438, 1446, 1448, 1506, 1531, 1532, 1614, 1643, 1695, 1705, 2992, 3048, 3103, 3111, 3143, 3146, 3155, 3158, 3168, 3181, 3192, 3207, 3212, 3213, 3258
Zero-point energy: 675.5 kJ/mol
Entropy at 298.15 K (vibrations below 60 cm^-1 counted as 60): 550.9 J/(mol K)
Rotational constants (GHz): 0.901, 0.151, 0.144